## Geometry (calculated, gas phase, Å, at the energy minimum)

23
C8H14O
C -1.1411 0.7190 -2.1455
C 0.6939 1.6517 2.3956
C 0.2925 -2.1111 -1.2910
H 1.6577 1.7153 2.8763
H 1.7207 -0.6100 -0.7692
H -1.9215 1.3892 -1.7906
C 0.8409 -0.6916 -1.4059
H -0.5973 1.2182 -2.9500
O -0.0398 -2.4443 0.0444
H -1.1453 1.5522 0.3580
H -1.2530 0.6536 2.7474
C -0.1862 0.4856 2.7253
H 1.1645 -0.5256 -2.4366
C 0.4924 0.5584 1.3759
H -0.5768 -2.2327 -1.9458
H -0.6012 -1.7398 0.3827
H 1.0476 -2.8304 -1.6019
H 1.3185 -0.1222 1.2388
C -0.3389 0.8418 0.1918
H 0.2179 2.6007 2.1980
C -0.2030 0.3290 -1.0397
H 0.1768 -0.2486 3.4276
H -1.6193 -0.1585 -2.5855

Structure: C/C(=C/C1CC1)CCO